Geometry and vibrations of CC(=O)c1c[nH]c([C@](/C=N\O)(Oc2nnc(N)s2)SC/C=N\O)c1, C12H14N6O4S2 (calculated, isolated molecules, Å, at the energy minimum):

Frequencies (harmonic, cm-1): 20, 36, 41, 50, 54, 62, 77, 83, 105, 124, 126, 136, 145, 155, 188, 196, 211, 218, 242, 262, 269, 278, 308, 320, 355, 372, 395, 410, 431, 460, 479, 492, 514, 529, 549, 556, 571, 574, 592, 628, 646, 650, 665, 676, 682, 697, 739, 759, 784, 790, 822, 846, 851, 855, 910, 913, 941, 942, 943, 958, 990, 1033, 1048, 1068, 1071, 1096, 1139, 1154, 1172, 1198, 1242, 1250, 1259, 1284, 1340, 1347, 1352, 1367, 1386, 1395, 1437, 1443, 1452, 1474, 1476, 1487, 1541, 1552, 1592, 1622, 1650, 1689, 1692, 1710, 3047, 3062, 3119, 3138, 3164, 3176, 3200, 3268, 3287, 3550, 3659, 3662, 3690, 3833
Zero-point energy: 172.3 kcal/mol
Entropy at 298.15 K (vibrations below 60 cm^-1 counted as 60): 692.2 J/(mol K)
Rotational constants (GHz): 0.376, 0.132, 0.125

38
CC(=O)c1c[nH]c([C@](/C=N\O)(Oc2nnc(N)s2)SC/C=N\O)c1 C12H14N6O4S2
O 1.181 0.902 0.698
H -1.323 1.179 -0.109
N 5.126 3.845 1.574
H -4.880 -2.047 -0.994
C -1.402 0.116 0.020
H -0.372 -2.845 0.578
O -1.477 0.906 -2.834
N -1.399 -0.477 -3.017
H 0.648 0.846 -1.955
H -5.921 -0.608 -0.994
S 2.556 3.132 1.002
C 2.392 1.401 0.972
H -2.406 1.041 -2.596
H 4.785 4.643 2.084
N 4.534 1.567 1.500
H 1.651 0.050 -3.160
C 1.081 -0.507 0.453
N -0.902 -2.019 0.364
H 6.002 3.503 1.941
C -0.387 -0.745 0.320
C 1.718 -1.362 1.536
C -2.234 -1.984 0.103
O 0.267 -0.622 3.044
N 1.335 -1.464 2.748
C -5.065 -1.081 -0.523
H 2.574 -1.971 1.281
H -0.103 -1.984 -2.957
H -2.820 -2.885 0.072
S 1.962 -0.976 -1.089
H -5.269 -1.259 0.532
H 0.102 -0.818 3.969
C -0.221 -0.920 -2.797
C 4.216 2.820 1.424
C -3.857 -0.196 -0.677
O -3.933 0.875 -1.263
C -2.582 -0.668 -0.137
C 0.959 -0.124 -2.335
N 3.463 0.737 1.224